**Geometry (computed, gas phase, Å, at the energy minimum)**

23
C11H12
H 2.200 -0.510 2.977
H 1.137 0.596 -2.370
C 1.506 0.306 -0.331
C -1.704 0.887 0.818
C 0.287 -0.016 1.948
C -1.848 -0.663 -3.556
C -2.624 0.588 0.098
H -0.915 1.629 2.614
C -1.033 -0.894 -2.699
C 1.313 -0.461 0.927
H -0.230 -0.813 2.465
H 2.156 1.137 2.198
C 0.924 -0.001 -1.492
H 0.534 -2.054 -1.962
C -0.560 1.204 1.673
H -0.522 -1.377 -0.730
C -0.023 -1.158 -1.675
H 0.044 1.969 1.184
C 1.749 0.135 2.239
H -3.421 0.332 -0.555
H -2.566 -0.460 -4.311
H 2.173 1.159 -0.298
H 1.424 -1.534 0.837

Structure: C#CC/C=C\[C@H]1C[C@H]1CC#C

23
C11H12
H -1.926 0.212 0.620
C 1.990 -1.051 2.216
C -1.022 1.713 -0.630
C 0.084 1.039 -0.957
H -2.280 1.860 1.084
C 2.118 -1.655 0.890
C -4.442 1.116 -1.143
C 1.300 -1.150 -1.518
C 1.875 -0.531 3.297
H 2.553 0.165 -0.264
H 1.622 -0.666 -2.428
C -2.150 1.201 0.223
H 3.115 -2.086 0.784
H -0.313 -0.902 -0.032
H 1.776 -0.078 4.252
C 0.432 -0.340 -0.578
H -1.143 2.721 -1.006
H 1.083 -2.204 -1.612
C -3.413 1.149 -0.516
H -5.348 1.084 -1.694
H 1.409 -2.481 0.804
C 1.860 -0.664 -0.220
H 0.820 1.547 -1.572

Structure: C#CC/C=C\[C@H]1C[C@@H]1CC#C